## Geometry and vibrations of N[C@H]1CS[C@H](N)C1, C4H10N2S (calculated, gas phase, Å, at the energy minimum)

17
C4H10N2S
N 0.0652 -0.7451 -1.9467
C 0.8083 -0.6373 -0.6958
C 1.4007 0.7522 -0.4290
S -0.0036 1.7707 0.1218
C -1.0402 0.3100 0.6345
N -1.6018 0.3845 1.9578
C -0.1169 -0.8927 0.4816
H 0.6997 -0.6765 -2.7319
H -0.5722 0.0394 -2.0311
H 1.6066 -1.3803 -0.7220
H 2.1611 0.7115 0.3502
H 1.8333 1.1920 -1.3254
H -1.8685 0.2495 -0.0692
H -0.8737 0.5754 2.6349
H -2.2748 1.1352 2.0243
H -0.6970 -1.8037 0.3498
H 0.4738 -0.9847 1.3963

Harmonic vibrations (cm^-1): 86, 162, 260, 277, 330, 377, 393, 453, 501, 624, 660, 763, 842, 867, 874, 913, 948, 975, 1043, 1069, 1119, 1148, 1159, 1228, 1237, 1275, 1300, 1323, 1354, 1423, 1435, 1474, 1493, 1666, 1669, 3043, 3055, 3071, 3083, 3118, 3124, 3484, 3503, 3570, 3593
Zero-point energy: 93.4 kcal/mol
Entropy at 298.15 K (vibrations below 60 cm^-1 counted as 60): 354.8 J/(mol K)
Rotational constants (GHz): 3.204, 1.951, 1.496